**Enthalpies of homolysis, calculated (isolated molecules, 298.15 K, some bonds left out, from a machine-learned potential, ±0.5 kcal/mol)**

CC1CCN(O)CC1:

{"bond": "N-O", "radicals_formed": "CC1CC[N]CC1 + [OH] (hydroxyl radical)", "enthalpy_of_homolysis_kcal_per_mol": 63.5}
{"bond": "O-H", "radicals_formed": "CC1CCN([O])CC1 + [H] (hydrogen atom)", "enthalpy_of_homolysis_kcal_per_mol": 74.7}
{"bond": "C-C", "radicals_formed": "[CH3] (methyl radical) + ON1CC[CH]CC1", "enthalpy_of_homolysis_kcal_per_mol": 89.6}
{"bond": "C-H", "radicals_formed": "CC1C[CH]N(O)CC1 + [H] (hydrogen atom)", "enthalpy_of_homolysis_kcal_per_mol": 95.2}
{"bond": "C-H", "radicals_formed": "C[C]1CCN(O)CC1 + [H] (hydrogen atom)", "enthalpy_of_homolysis_kcal_per_mol": 97.5}
{"bond": "C-H", "radicals_formed": "CC1[CH]CN(O)CC1 + [H] (hydrogen atom)", "enthalpy_of_homolysis_kcal_per_mol": 100.4}
{"bond": "C-H", "radicals_formed": "[CH2]C1CCN(O)CC1 + [H] (hydrogen atom)", "enthalpy_of_homolysis_kcal_per_mol": 101.9}

N#CCc1ccno1:

{"bond": "C-H", "radicals_formed": "N#C[CH]c1ccno1 + [H] (hydrogen atom)", "enthalpy_of_homolysis_kcal_per_mol": 83.1}
{"bond": "C-C", "radicals_formed": "[CH2]C#N + [c]1ccno1", "enthalpy_of_homolysis_kcal_per_mol": 101.8}
{"bond": "C-C", "radicals_formed": "[C]#N + [CH2]c1ccno1", "enthalpy_of_homolysis_kcal_per_mol": 105.2}
{"bond": "C-H", "radicals_formed": "N#CCc1c[c]no1 + [H] (hydrogen atom)", "enthalpy_of_homolysis_kcal_per_mol": 117.3}
{"bond": "C-H", "radicals_formed": "N#CCc1[c]cno1 + [H] (hydrogen atom)", "enthalpy_of_homolysis_kcal_per_mol": 122.6}

OC(CCl)CBr:

{"bond": "C-Br", "radicals_formed": "[CH2]C(O)CCl + [Br] (bromine atom)", "enthalpy_of_homolysis_kcal_per_mol": 71.4}
{"bond": "C-C", "radicals_formed": "O[CH]CBr + [CH2]Cl", "enthalpy_of_homolysis_kcal_per_mol": 82.3}
{"bond": "C-Cl", "radicals_formed": "[CH2]C(O)CBr + [Cl] (chlorine atom)", "enthalpy_of_homolysis_kcal_per_mol": 85.1}
{"bond": "C-C", "radicals_formed": "O[CH]CCl + [CH2]Br", "enthalpy_of_homolysis_kcal_per_mol": 85.8}
{"bond": "C-H", "radicals_formed": "O[C](CCl)CBr + [H] (hydrogen atom)", "enthalpy_of_homolysis_kcal_per_mol": 90.8}
{"bond": "C-O", "radicals_formed": "[OH] (hydroxyl radical) + ClC[CH]CBr", "enthalpy_of_homolysis_kcal_per_mol": 93.9}
{"bond": "C-H", "radicals_formed": "OC([CH]Cl)CBr + [H] (hydrogen atom)", "enthalpy_of_homolysis_kcal_per_mol": 99.1}
{"bond": "C-H", "radicals_formed": "OC([CH]Br)CCl + [H] (hydrogen atom)", "enthalpy_of_homolysis_kcal_per_mol": 100.3}
{"bond": "O-H", "radicals_formed": "[O]C(CCl)CBr + [H] (hydrogen atom)", "enthalpy_of_homolysis_kcal_per_mol": 109.5}

OCc1ccc(Br)o1:

{"bond": "C-O", "radicals_formed": "[OH] (hydroxyl radical) + [CH2]c1ccc(Br)o1", "enthalpy_of_homolysis_kcal_per_mol": 77.2}
{"bond": "C-H", "radicals_formed": "O[CH]c1ccc(Br)o1 + [H] (hydrogen atom)", "enthalpy_of_homolysis_kcal_per_mol": 80.9}
{"bond": "C-Br", "radicals_formed": "OCc1cc[c]o1 + [Br] (bromine atom)", "enthalpy_of_homolysis_kcal_per_mol": 86.0}
{"bond": "O-H", "radicals_formed": "[O]Cc1ccc(Br)o1 + [H] (hydrogen atom)", "enthalpy_of_homolysis_kcal_per_mol": 106.3}
{"bond": "C-C", "radicals_formed": "[CH2]O + Brc1cc[c]o1", "enthalpy_of_homolysis_kcal_per_mol": 108.5}
{"bond": "C-H", "radicals_formed": "OCc1[c]cc(Br)o1 + [H] (hydrogen atom)", "enthalpy_of_homolysis_kcal_per_mol": 120.0}
{"bond": "C-H", "radicals_formed": "OCc1c[c]c(Br)o1 + [H] (hydrogen atom)", "enthalpy_of_homolysis_kcal_per_mol": 121.1}

C#COc1ccccc1 (phenoxyacetylene):

{"bond": "C-O", "radicals_formed": "C#C[O] + [c]1ccccc1 (phenyl radical)", "enthalpy_of_homolysis_kcal_per_mol": 66.2}
{"bond": "C-O", "radicals_formed": "[C]#C + [O]c1ccccc1 (phenoxy radical)", "enthalpy_of_homolysis_kcal_per_mol": 92.8}
{"bond": "C-H", "radicals_formed": "C#COc1c[c]ccc1 + [H] (hydrogen atom)", "enthalpy_of_homolysis_kcal_per_mol": 112.9}
{"bond": "C-H", "radicals_formed": "C#COc1cc[c]cc1 + [H] (hydrogen atom)", "enthalpy_of_homolysis_kcal_per_mol": 113.7}
{"bond": "C-H", "radicals_formed": "C#COc1[c]cccc1 + [H] (hydrogen atom)", "enthalpy_of_homolysis_kcal_per_mol": 114.8}
{"bond": "C-H", "radicals_formed": "[C]#COc1ccccc1 + [H] (hydrogen atom)", "enthalpy_of_homolysis_kcal_per_mol": 126.3}

CC(=O)NCON=O:

{"bond": "N-O", "radicals_formed": "CC(=O)NC[O] + [N]=O", "enthalpy_of_homolysis_kcal_per_mol": 40.6}
{"bond": "C-O", "radicals_formed": "[CH2]NC(C)=O + [O]N=O", "enthalpy_of_homolysis_kcal_per_mol": 55.3}
{"bond": "C-C", "radicals_formed": "[CH3] (methyl radical) + O=[C]NCON=O", "enthalpy_of_homolysis_kcal_per_mol": 89.2}
{"bond": "C-N", "radicals_formed": "CC([NH])=O + [CH2]ON=O", "enthalpy_of_homolysis_kcal_per_mol": 95.4}
{"bond": "C-N", "radicals_formed": "C[C]=O (acetyl radical) + [NH]CON=O", "enthalpy_of_homolysis_kcal_per_mol": 96.0}
{"bond": "C-H", "radicals_formed": "[CH2]C(=O)NCON=O + [H] (hydrogen atom)", "enthalpy_of_homolysis_kcal_per_mol": 98.6}
{"bond": "N-H", "radicals_formed": "CC(=O)[N]CON=O + [H] (hydrogen atom)", "enthalpy_of_homolysis_kcal_per_mol": 109.0}

CCC(C)(C)N:

{"bond": "C-C", "radicals_formed": "[CH2]C (ethyl radical) + C[C](C)N", "enthalpy_of_homolysis_kcal_per_mol": 80.6}
{"bond": "C-C", "radicals_formed": "CC[C](C)N + [CH3] (methyl radical)", "enthalpy_of_homolysis_kcal_per_mol": 82.0}
{"bond": "C-N", "radicals_formed": "CC[C](C)C + [NH2] (amino radical)", "enthalpy_of_homolysis_kcal_per_mol": 85.6}
{"bond": "C-C", "radicals_formed": "[CH3] (methyl radical) + [CH2]C(C)(C)N", "enthalpy_of_homolysis_kcal_per_mol": 88.8}
{"bond": "C-H", "radicals_formed": "C[CH]C(C)(C)N + [H] (hydrogen atom)", "enthalpy_of_homolysis_kcal_per_mol": 98.9}
{"bond": "N-H", "radicals_formed": "CCC(C)(C)[NH] + [H] (hydrogen atom)", "enthalpy_of_homolysis_kcal_per_mol": 100.4}
{"bond": "C-H", "radicals_formed": "[CH2]CC(C)(C)N + [H] (hydrogen atom)", "enthalpy_of_homolysis_kcal_per_mol": 100.7}
{"bond": "C-H", "radicals_formed": "[CH2]C(C)(N)CC + [H] (hydrogen atom)", "enthalpy_of_homolysis_kcal_per_mol": 101.4}

NCNC(CO)C(=O)O:

{"bond": "C-C", "radicals_formed": "NCN[CH]C(=O)O + [CH2]O", "enthalpy_of_homolysis_kcal_per_mol": 68.0}
{"bond": "C-N", "radicals_formed": "[NH]CN + O=C(O)[CH]CO", "enthalpy_of_homolysis_kcal_per_mol": 78.8}
{"bond": "C-N", "radicals_formed": "[CH2]N + [NH]C(CO)C(=O)O", "enthalpy_of_homolysis_kcal_per_mol": 80.6}
{"bond": "C-N", "radicals_formed": "[NH2] (amino radical) + [CH2]NC(CO)C(=O)O", "enthalpy_of_homolysis_kcal_per_mol": 83.0}
{"bond": "C-H", "radicals_formed": "NCN[C](CO)C(=O)O + [H] (hydrogen atom)", "enthalpy_of_homolysis_kcal_per_mol": 83.2}
{"bond": "C-C", "radicals_formed": "NCN[CH]CO + O=[C]O", "enthalpy_of_homolysis_kcal_per_mol": 85.5}
{"bond": "C-H", "radicals_formed": "N[CH]NC(CO)C(=O)O + [H] (hydrogen atom)", "enthalpy_of_homolysis_kcal_per_mol": 92.3}
{"bond": "C-H", "radicals_formed": "NCNC([CH]O)C(=O)O + [H] (hydrogen atom)", "enthalpy_of_homolysis_kcal_per_mol": 96.0}
{"bond": "C-O", "radicals_formed": "[CH2]C(NCN)C(=O)O + [OH] (hydroxyl radical)", "enthalpy_of_homolysis_kcal_per_mol": 96.9}
{"bond": "N-H", "radicals_formed": "NC[N]C(CO)C(=O)O + [H] (hydrogen atom)", "enthalpy_of_homolysis_kcal_per_mol": 98.2}
{"bond": "N-H", "radicals_formed": "[NH]CNC(CO)C(=O)O + [H] (hydrogen atom)", "enthalpy_of_homolysis_kcal_per_mol": 102.7}
{"bond": "O-H", "radicals_formed": "NCNC(C[O])C(=O)O + [H] (hydrogen atom)", "enthalpy_of_homolysis_kcal_per_mol": 106.0}
{"bond": "C-O", "radicals_formed": "NCNC([C]=O)CO + [OH] (hydroxyl radical)", "enthalpy_of_homolysis_kcal_per_mol": 108.6}